Computed geometry and vibrations (gas phase, Å, at the energy minimum)

**C(=N/c1nccs1)/N1CC[C@@H]2CCCN[C@H]2C1, C12H18N4S**

35
C(=N/c1nccs1)/N1CC[C@@H]2CCCN[C@H]2C1
H -0.312 -2.513 1.426
H 3.342 1.056 0.464
H 1.308 -2.442 3.263
N 0.444 1.684 -1.172
C 1.974 -0.993 1.800
H -1.466 1.100 -0.540
H 0.166 -0.781 -0.272
H 2.558 0.003 -0.713
S -3.388 0.883 -2.846
C 0.063 -0.022 0.519
C -0.394 -1.709 2.174
C 1.443 0.257 1.112
H 1.057 2.021 -3.071
H 1.308 1.037 1.872
H 2.393 2.334 -1.497
C -0.471 1.245 -0.131
C 2.378 0.786 0.029
H -1.129 -2.018 2.916
C -3.926 -0.577 -2.114
N -0.845 -0.457 1.569
H 2.935 -0.783 2.274
H 1.684 2.827 0.044
H 0.863 -0.777 3.631
C 0.245 1.576 -2.503
H -4.970 -0.785 -1.957
H -1.765 -0.595 1.166
N -1.618 -0.853 -2.155
C 0.966 -1.505 2.823
C -2.854 -1.363 -1.830
C -1.743 0.334 -2.688
C 1.773 2.001 -0.667
N -0.727 1.104 -3.202
H -2.913 -2.345 -1.387
H 2.151 -1.765 1.043
H -0.530 2.035 0.623

Vibrational wavenumbers, cm⁻¹: 27, 33, 50, 82, 107, 144, 195, 266, 286, 291, 328, 336, 376, 395, 420, 431, 457, 486, 518, 538, 551, 572, 599, 622, 690, 715, 748, 769, 786, 829, 855, 880, 888, 896, 899, 906, 948, 963, 989, 991, 1018, 1031, 1070, 1074, 1112, 1123, 1128, 1143, 1161, 1172, 1189, 1202, 1213, 1221, 1249, 1271, 1286, 1302, 1319, 1338, 1339, 1345, 1370, 1376, 1381, 1386, 1400, 1413, 1428, 1430, 1465, 1484, 1486, 1495, 1495, 1500, 1505, 1511, 1512, 1537, 1693, 2944, 2955, 2994, 3014, 3022, 3028, 3036, 3038, 3067, 3079, 3084, 3091, 3106, 3132, 3153, 3217, 3262, 3499
Zero-point energy: 788.1 kJ/mol
Entropy at 298.15 K (vibrations below 60 cm^-1 counted as 60): 504.3 J/(mol K)
Rotational constants (GHz): 0.724, 0.311, 0.238

**C(=N\c1nccs1)/N1CC[C@@H]2CCCN[C@H]2C1, C12H18N4S**

35
C(=N\c1nccs1)/N1CC[C@@H]2CCCN[C@H]2C1
H 0.936 0.266 -1.664
H 0.162 -1.995 -2.264
N -0.066 1.398 -0.258
C -0.671 -0.898 -0.777
C 3.320 1.882 0.618
N 2.239 1.361 -0.065
H -3.686 -1.787 0.649
N 3.317 2.769 1.579
H -3.308 -2.699 -1.624
H -2.680 -0.276 -1.037
H -2.084 -2.310 1.146
C -2.065 -0.647 -0.207
S 4.895 1.309 0.174
H -0.706 0.759 -2.136
H -1.995 2.146 -0.426
C 5.586 2.333 1.366
C 1.079 1.775 0.331
H -3.007 -3.965 -0.435
C -1.239 -3.167 -1.363
H -0.592 -3.575 -0.572
H -1.206 2.435 1.127
H 4.758 3.735 2.792
C -1.354 1.698 0.339
N -0.753 -1.878 -1.847
H -3.008 0.653 1.237
H -0.025 -1.244 0.050
C -2.647 -3.007 -0.812
C 4.598 3.021 2.000
H -1.422 0.059 1.724
C -0.084 0.401 -1.312
H -1.233 -3.872 -2.194
C -2.668 -1.954 0.291
H 0.964 2.470 1.161
H 6.648 2.379 1.535
C -2.003 0.427 0.874

Vibrational wavenumbers, cm⁻¹: 5, 14, 62, 97, 133, 137, 202, 253, 256, 295, 314, 337, 342, 361, 408, 425, 435, 469, 512, 534, 541, 558, 606, 640, 642, 712, 768, 781, 803, 823, 864, 885, 889, 896, 899, 927, 950, 966, 1001, 1015, 1021, 1032, 1069, 1079, 1112, 1128, 1138, 1148, 1171, 1177, 1199, 1204, 1217, 1237, 1264, 1275, 1288, 1310, 1320, 1333, 1343, 1350, 1370, 1376, 1381, 1382, 1386, 1401, 1411, 1426, 1459, 1484, 1485, 1490, 1494, 1497, 1501, 1511, 1512, 1534, 1660, 2911, 2942, 2997, 3013, 3022, 3028, 3039, 3040, 3068, 3079, 3086, 3092, 3106, 3116, 3132, 3222, 3266, 3515
Zero-point energy: 787.2 kJ/mol
Entropy at 298.15 K (vibrations below 60 cm^-1 counted as 60): 506.5 J/(mol K)
Rotational constants (GHz): 1.013, 0.182, 0.164

**C(=N\c1ncn[nH]1)/n1cnnc1, C5H5N7**

17
C(=N\c1ncn[nH]1)/n1cnnc1
C -0.577 0.297 -0.026
N 0.323 -1.918 1.390
C 1.236 -2.839 1.793
N 0.632 -0.064 -0.182
C -2.353 1.895 -0.645
H -3.122 1.466 -0.026
N 2.280 -1.631 0.470
C 1.023 -1.173 0.553
N -2.482 2.929 -1.417
C -0.436 2.222 -1.600
N -1.247 3.138 -2.032
H 1.011 -3.624 2.492
N -1.076 1.391 -0.709
N 2.441 -2.710 1.265
H -1.285 -0.204 0.630
H 3.037 -1.270 -0.082
H 0.595 2.095 -1.874

Vibrational wavenumbers, cm⁻¹: 42, 72, 92, 139, 220, 285, 345, 391, 529, 583, 632, 672, 693, 742, 753, 832, 867, 883, 908, 943, 976, 977, 1001, 1062, 1071, 1130, 1217, 1226, 1230, 1296, 1310, 1318, 1398, 1420, 1439, 1519, 1529, 1547, 1587, 1705, 3141, 3270, 3275, 3295, 3671
Zero-point energy: 318.4 kJ/mol
Entropy at 298.15 K (vibrations below 60 cm^-1 counted as 60): 403.8 J/(mol K)
Rotational constants (GHz): 4.646, 0.404, 0.372